A distorted molecule, calculated positions (bohr), relaxed positions (bohr), forces (hartree/bohr, ±0.00018) and work on the way back, half of force times distance (hartree). Atoms in the order of the SMILES, hydrogens last

## O=C1C=CC(=O)C(CF)=C1

atom x y z x0 y0 z0 Fx Fy Fz work
O1 -4.374 2.968 -2.258 -4.438 2.924 -2.271 -0.0517 0.0246 -0.0072 0.0012
C2 -2.534 1.796 -1.777 -2.483 1.813 -1.774 0.0660 -0.0155 -0.0065 0.0015
C3 -0.460 1.577 -3.701 -0.481 1.504 -3.702 0.0083 -0.0272 0.0239 0.0009
C4 1.665 0.260 -3.151 1.664 0.269 -3.173 -0.0054 0.0129 -0.0206 0.0003
C5 2.095 -0.842 -0.657 2.104 -0.818 -0.642 0.0077 0.0018 0.0148 0.0002
O6 4.068 -1.948 -0.184 4.051 -1.951 -0.145 -0.0018 -0.0023 -0.0002 0.0000
C7 0.164 -0.482 1.380 0.113 -0.498 1.301 -0.0248 0.0119 -0.0593 0.0029
C8 0.711 -1.678 3.762 0.675 -1.629 3.827 -0.0197 0.0243 0.0496 0.0026
F9 -1.338 -1.226 5.480 -1.307 -1.212 5.466 0.0184 -0.0037 -0.0148 0.0004
C10 -2.022 0.703 0.709 -2.034 0.735 0.759 -0.0024 -0.0068 0.0382 0.0009
H11 -0.847 2.297 -5.519 -0.863 2.323 -5.535 -0.0019 0.0104 -0.0164 0.0003
H12 3.201 0.025 -4.539 3.162 0.006 -4.536 -0.0096 0.0001 0.0098 0.0002
H13 2.373 -0.794 4.595 2.379 -0.795 4.628 0.0018 -0.0056 0.0020 0.0000
H14 0.902 -3.665 3.670 0.970 -3.661 3.656 0.0061 -0.0198 -0.0049 0.0002
H15 -3.519 1.031 2.122 -3.513 0.990 2.144 0.0092 -0.0049 -0.0084 0.0000

Sum of the work: 0.0115 hartree. Energy above the relaxed shape: 0.0115 hartree